**Proton affinities of CCCC(CCO)C(=O)OC (calculated, isolated molecules, 298.15 K, ±0.02 eV)**

ion formed: atom | proton affinity (eV)
- CCCC(CCO)C(=[OH+])OC: O | 9.265
- CCCC(CCO)C(=O)[OH+]C: O | 8.749